Computed interaction energies (gas phase, molecules kept rigid in the shapes that they have in contact, zero with the same shapes far apart, ±0.4 kJ/mol)

**N=C/C=C/Cl and FC(F)F, N···H**

distance (Å)	energy (kJ/mol)
1.92	-8.9
2.12	-18.2
2.32	-20.2
2.52	-19.0
2.72	-16.7
3.02	-13.0
3.32	-9.9
3.82	-6.3
4.32	-4.1
5.32	-1.9
6.32	-1.1
8.32	-0.5

**CCCOC=O and c1ccccc1, C···C**

distance (Å)	energy (kJ/mol)
3.12	-9.9
3.32	-17.0
3.52	-18.7
3.72	-17.7
3.92	-15.8
4.22	-12.4
4.52	-9.5
5.02	-5.9
5.52	-3.7
6.52	-1.6
7.52	-0.8
9.52	-0.3